Calculated conformers (gas phase, atoms numbered as in the SMILES, hydrogens last, ±0.4 kJ/mol)

C/C=C\O:

| conformer | shape | relative energy (kJ/mol) |
| --- | --- | --- |
| 1 | C2-C3-O4-H10 0° | 0.0 |
| 2 | C2-C3-O4-H10 -180° | 2.2 |

10
C/C=C\O conformer 1, 0.0 kJ/mol
C -0.415 -0.226 -1.131
C 0.599 0.358 -0.197
C 0.561 0.311 1.134
O -0.399 -0.271 1.909
H -1.241 -0.715 -0.614
H 0.037 -0.971 -1.785
H -0.850 0.545 -1.768
H 1.447 0.867 -0.632
H 1.332 0.756 1.744
H -1.071 -0.653 1.339

10
C/C=C\O conformer 2, 2.2 kJ/mol
C 0.805 -0.821 0.743
C -0.265 -0.603 -0.278
C -0.711 0.591 -0.661
O -0.209 1.754 -0.137
H 1.180 0.125 1.124
H 1.642 -1.375 0.317
H 0.429 -1.404 1.584
H -0.722 -1.462 -0.749
H -1.489 0.701 -1.404
H -0.661 2.495 -0.539

O=[N+]([O-])[C@@]1(C(F)F)CN1:

| conformer | shape | relative energy (kJ/mol) |
| --- | --- | --- |
| 1 | O1-N2-C4-C5 -22°; N2-C4-C5-F6 172° | 0.0 |
| 2 | O1-N2-C4-C5 -5°; N2-C4-C5-F6 73° | 2.7 |
| 3 | O1-N2-C4-C5 11°; N2-C4-C5-F6 74° | 5.2 |
| 4 | O1-N2-C4-C5 9°; N2-C4-C5-F6 55° | 23.0 |

13
O=[N+]([O-])[C@@]1(C(F)F)CN1 conformer 1, 0.0 kJ/mol
O 2.103 0.344 0.896
N 1.420 -0.421 0.238
O 1.805 -1.457 -0.280
C -0.004 -0.046 0.034
C -0.513 0.915 1.079
F -1.740 1.339 0.709
F -0.634 0.264 2.257
C -0.445 -0.050 -1.377
N -0.884 -1.076 -0.429
H 0.136 1.774 1.219
H -1.208 0.653 -1.673
H 0.305 -0.314 -2.109
H -0.342 -1.925 -0.563

13
O=[N+]([O-])[C@@]1(C(F)F)CN1 conformer 2, 2.7 kJ/mol
O -0.321 -1.477 -1.767
N 0.382 -0.577 -1.344
O 1.386 -0.139 -1.884
C -0.036 0.061 -0.071
C -1.367 -0.440 0.437
F -1.214 -1.695 0.916
F -1.748 0.341 1.468
C 1.051 0.472 0.836
N 0.285 1.458 0.067
H -2.147 -0.445 -0.319
H 0.846 0.465 1.895
H 2.056 0.242 0.514
H 0.827 1.736 -0.747

13
O=[N+]([O-])[C@@]1(C(F)F)CN1 conformer 3, 5.2 kJ/mol
O -0.501 2.290 0.578
N -0.471 1.527 -0.378
O -0.802 1.791 -1.514
C 0.028 0.153 -0.108
C 0.168 -0.139 1.365
F -1.052 -0.311 1.913
F 0.843 -1.312 1.497
C -0.304 -0.913 -1.065
N 1.023 -0.284 -1.058
H 0.696 0.634 1.914
H -0.912 -0.653 -1.916
H -0.408 -1.906 -0.651
H 1.692 -0.877 -0.579

13
O=[N+]([O-])[C@@]1(C(F)F)CN1 conformer 4, 23.0 kJ/mol
O 1.809 1.451 0.677
N 1.497 0.644 -0.180
O 2.163 0.324 -1.147
C 0.171 -0.016 -0.032
C -0.729 0.532 1.041
F -0.937 1.854 0.886
F -0.221 0.319 2.272
C -0.438 -0.621 -1.232
N 0.228 -1.447 -0.222
H -1.696 0.026 0.984
H 0.104 -0.542 -2.160
H -1.518 -0.617 -1.283
H -0.432 -1.906 0.397

COP(=O)(OC)OC[S@@](C)=O:

| conformer | shape | relative energy (kJ/mol) |
| --- | --- | --- |
| 1 | C1-O2-P3-O4 16°; O2-P3-O5-C6 178°; O2-P3-O7-C8 110°; P3-O7-C8-S9 -101°; O7-C8-S9-C10 -51° | 0.0 |
| 2 | C1-O2-P3-O4 178°; O2-P3-O5-C6 -171°; O2-P3-O7-C8 79°; P3-O7-C8-S9 -137°; O7-C8-S9-C10 -55° | 3.7 |
| 3 | C1-O2-P3-O4 -51°; O2-P3-O5-C6 -57°; O2-P3-O7-C8 -160°; P3-O7-C8-S9 -78°; O7-C8-S9-C10 -174° | 5.1 |
| 4 | C1-O2-P3-O4 44°; O2-P3-O5-C6 172°; O2-P3-O7-C8 -81°; P3-O7-C8-S9 -123°; O7-C8-S9-C10 75° | 5.9 |
| 5 | C1-O2-P3-O4 52°; O2-P3-O5-C6 169°; O2-P3-O7-C8 52°; P3-O7-C8-S9 154°; O7-C8-S9-C10 62° | 9.6 |

COC(=O)C[C@@H](Cl)C1CC1:

| conformer | shape | relative energy (kJ/mol) |
| --- | --- | --- |
| 1 | C1-O2-C3-O4 -1°; O2-C3-C5-C6 138°; C3-C5-C6-Cl7 168°; C5-C6-C8-C9 159° | 0.0 |
| 2 | C1-O2-C3-O4 0°; O2-C3-C5-C6 -140°; C3-C5-C6-Cl7 66°; C5-C6-C8-C9 156° | 0.0 |
| 3 | C1-O2-C3-O4 0°; O2-C3-C5-C6 121°; C3-C5-C6-Cl7 172°; C5-C6-C8-C9 159° | 0.1 |
| 4 | C1-O2-C3-O4 2°; O2-C3-C5-C6 48°; C3-C5-C6-Cl7 58°; C5-C6-C8-C9 89° | 2.4 |
| 5 | C1-O2-C3-O4 -1°; O2-C3-C5-C6 164°; C3-C5-C6-Cl7 170°; C5-C6-C8-C9 -152° | 3.5 |

C[C@@H](CNC(=O)[C@@]12CCCC[C@@H]1CCC2)NCOc1ncns1:

| conformer | shape | relative energy (kJ/mol) |
| --- | --- | --- |
| 1 | C1-C2-C3-N4 175°; C2-C3-N4-C5 78°; C3-N4-C5-O6 6°; N4-C5-C7-C8 53°; C1-C2-N16-C17 -64°; C5 on C7 axial; C15 on C7 equatorial; C13 on C12 axial | 0.0 |
| 2 | C1-C2-C3-N4 -172°; C2-C3-N4-C5 76°; C3-N4-C5-O6 9°; N4-C5-C7-C8 20°; C1-C2-N16-C17 -57°; C5 on C7 axial; C15 on C7 equatorial; C13 on C12 axial | 2.6 |
| 3 | C1-C2-C3-N4 -65°; C2-C3-N4-C5 -118°; C3-N4-C5-O6 -5°; N4-C5-C7-C8 -136°; C1-C2-N16-C17 164°; C5 on C7 axial; C15 on C7 equatorial; C13 on C12 axial | 5.5 |
| 4 | C1-C2-C3-N4 72°; C2-C3-N4-C5 -112°; C3-N4-C5-O6 -2°; N4-C5-C7-C8 60°; C1-C2-N16-C17 180°; C5 on C7 equatorial; C15 on C7 axial; C13 on C12 equatorial | 10.6 |
| 5 | C1-C2-C3-N4 -59°; C2-C3-N4-C5 99°; C3-N4-C5-O6 -1°; N4-C5-C7-C8 -141°; C1-C2-N16-C17 94°; C5 on C7 axial; C15 on C7 equatorial; C13 on C12 axial | 11.5 |

C[C@@H](Cc1ccncc1)OC(=O)CN:

| conformer | shape | relative energy (kJ/mol) |
| --- | --- | --- |
| 1 | C1-C2-C3-C4 -72°; C2-C3-C4-C5 105°; C1-C2-O10-C11 157°; C2-O10-C11-O12 0°; O10-C11-C13-N14 -177° | 0.0 |
| 2 | C1-C2-C3-C4 -178°; C2-C3-C4-C5 -96°; C1-C2-O10-C11 85°; C2-O10-C11-O12 -1°; O10-C11-C13-N14 -180° | 0.8 |
| 3 | C1-C2-C3-C4 61°; C2-C3-C4-C5 87°; C1-C2-O10-C11 159°; C2-O10-C11-O12 0°; O10-C11-C13-N14 180° | 2.9 |
| 4 | C1-C2-C3-C4 -67°; C2-C3-C4-C5 -76°; C1-C2-O10-C11 82°; C2-O10-C11-O12 1°; O10-C11-C13-N14 180° | 2.9 |
| 5 | C1-C2-C3-C4 180°; C2-C3-C4-C5 77°; C1-C2-O10-C11 85°; C2-O10-C11-O12 -2°; O10-C11-C13-N14 -27° | 6.4 |